Calculated geometry and vibrations of CN(C)/C=C\CCF, C6H12FN (gas phase, Å, at the energy minimum)

20
C6H12FN
H 0.2467 1.5316 1.0804
C -0.8075 1.2801 1.1534
C 1.3247 -2.2834 -0.8572
H -1.9565 -0.5588 1.4761
F -1.3844 3.4537 0.3634
H -1.1346 1.5772 2.1500
H -0.9081 -2.1024 0.2088
H 0.6221 -3.1077 -0.9543
H -1.2528 1.8768 -0.8767
C -0.4735 -1.1101 0.1916
N 0.5975 -1.0401 -0.6837
H 0.8781 1.0252 -0.8552
H 2.1716 0.0224 -1.4975
H 2.0160 0.2314 0.2537
C -1.0786 -0.1868 0.9633
H -2.6513 1.8994 0.2118
C 1.4567 0.1225 -0.6831
H 1.9190 -2.2300 -1.7675
H 1.9967 -2.4963 -0.0166
C -1.5818 2.0954 0.1396

Harmonic vibrations (cm^-1): 33, 70, 131, 168, 224, 233, 266, 302, 325, 415, 465, 544, 685, 749, 806, 846, 967, 972, 1047, 1079, 1086, 1089, 1126, 1128, 1174, 1235, 1278, 1302, 1308, 1322, 1406, 1421, 1449, 1453, 1487, 1493, 1502, 1510, 1520, 1527, 1535, 1703, 2981, 2986, 3052, 3068, 3086, 3096, 3105, 3132, 3136, 3146, 3156, 3176
Zero-point energy: 464 kJ/mol
Entropy at 298.15 K (vibrations below 60 cm^-1 counted as 60): 399.0 J/(mol K)
Rotational constants (GHz): 4.442, 0.913, 0.810